Bonds broken and formed (computed, isolated molecules, 298.15 K, bond dissociation enthalpies in kJ/mol, ±2 kJ/mol):

NCCOC(=O)C(N)Cl + Br (hydrogen bromide) -> NCCOC(=O)C(N)(Cl)Br + [H][H] (hydrogen); broken C-H in NCCOC(=O)C(N)Cl 361.2, Br-H in Br (hydrogen bromide) 364.7; formed C-Br in NCCOC(=O)C(N)(Cl)Br 211.9, H-H in [H][H] (hydrogen) 435.4; ΔH 725.9 - 647.3 = 78.6 kJ/mol